Calculated forces (±0.009 eV/Å), one bond to hydrogen stretched or pressed. Atoms in the order of the SMILES, hydrogens last

molecule               bond    relaxed length (Å)  length (Å)  force on H, away from its neighbour (eV/Å)  energy above the relaxed shape (eV)
C=C/C=C\C=C\[S@](C)=O  C1–H10  1.082               1.407       -4.743                                      1.037
O=C(O)/C=C/c1ccccc1    C8–H16  1.081               1.406       -4.780                                      1.050